Calculated electron affinities of radicals (gas phase, 298.15 K, ±0.5 kcal/mol)

{"radical": "COC(=O)[CH]CC(=O)NCCl", "anion": "COC(=O)[CH-]CC(=O)NCCl", "electron_affinity_kcal_per_mol": 55.4}
{"radical": "COC(=O)C[CH]C(=O)NCCl", "anion": "COC(=O)C[CH-]C(=O)NCCl", "electron_affinity_kcal_per_mol": 48.4}
{"radical": "COC(=O)CCC(=O)[N]CCl", "anion": "COC(=O)CCC(=O)[N-]CCl", "electron_affinity_kcal_per_mol": 77.4}
{"radical": "[O]C(=O)c1cnc(Cc2ccccc2)cn1", "anion": "O=C([O-])c1cnc(Cc2ccccc2)cn1", "electron_affinity_kcal_per_mol": 87.5}
{"radical": "O=C[C]1COCOC1", "anion": "O=C[C-]1COCOC1", "electron_affinity_kcal_per_mol": 50.2}
{"radical": "Cc1ccc([C](C=O)C[N+](=O)[O-])cc1", "anion": "Cc1ccc([C-](C=O)C[N+](=O)[O-])cc1", "electron_affinity_kcal_per_mol": 61.5}
{"radical": "[NH]C(=O)CS(=O)(=O)NC[N+](=O)[O-]", "anion": "[NH-]C(=O)CS(=O)(=O)NC[N+](=O)[O-]", "electron_affinity_kcal_per_mol": 94.3}
{"radical": "NC(=O)[CH]S(=O)(=O)NC[N+](=O)[O-]", "anion": "NC(=O)[CH-]S(=O)(=O)NC[N+](=O)[O-]", "electron_affinity_kcal_per_mol": 76.5}
{"radical": "NC(=O)CS(=O)(=O)[N]C[N+](=O)[O-]", "anion": "NC(=O)CS(=O)(=O)[N-]C[N+](=O)[O-]", "electron_affinity_kcal_per_mol": 100.9}
{"radical": "[CH2]C(=O)C1=CCCC1c1ccc(Cl)cc1", "anion": "[CH2-]C(=O)C1=CCCC1c1ccc(Cl)cc1", "electron_affinity_kcal_per_mol": 50.3}
{"radical": "O=C1C[C](Cl)C(=O)O1", "anion": "O=C1C[C-](Cl)C(=O)O1", "electron_affinity_kcal_per_mol": 62.2}
{"radical": "N[C](O)C(=O)O", "anion": "N[C-](O)C(=O)O", "electron_affinity_kcal_per_mol": 20.4}